# Computed vibrations (isolated molecules, harmonic)

## Nc1cccc(CB(O)O)c1, C7H10BNO2

Frequencies (harmonic, cm-1): 35, 40, 88, 220, 236, 275, 289, 309, 411, 435, 452, 476, 532, 560, 578, 605, 632, 652, 712, 764, 783, 803, 860, 883, 887, 964, 983, 1013, 1031, 1058, 1086, 1130, 1149, 1185, 1188, 1232, 1325, 1342, 1352, 1373, 1438, 1457, 1501, 1533, 1638, 1655, 1670, 3035, 3088, 3159, 3171, 3178, 3199, 3570, 3674, 3818, 3858
Zero-point energy: 446.0 kJ/mol
Entropy at 298.15 K (vibrations below 60 cm^-1 counted as 60): 421.1 J/(mol K)
Rotational constants (GHz): 2.308, 0.603, 0.542

## C#CNCc1cnncc1N(CC(=O)CF)CC(F)(F)F, C12H12F4N4O

Frequencies (harmonic, cm-1): 21, 30, 36, 44, 52, 54, 71, 86, 91, 135, 154, 165, 178, 183, 220, 260, 272, 314, 356, 374, 394, 402, 444, 450, 468, 502, 516, 526, 536, 537, 557, 578, 616, 645, 680, 685, 722, 764, 814, 826, 844, 849, 872, 926, 937, 958, 963, 1008, 1031, 1048, 1084, 1091, 1144, 1164, 1186, 1195, 1200, 1208, 1234, 1264, 1274, 1285, 1307, 1319, 1334, 1351, 1370, 1384, 1395, 1411, 1438, 1453, 1476, 1480, 1482, 1488, 1514, 1608, 1618, 1785, 2195, 3053, 3054, 3068, 3069, 3100, 3102, 3129, 3136, 3185, 3197, 3467, 3584
Zero-point energy: 628.5 kJ/mol
Entropy at 298.15 K (vibrations below 60 cm^-1 counted as 60): 626.0 J/(mol K)
Rotational constants (GHz): 0.323, 0.259, 0.210

## CP(C)N1CCCC[C@@H]2SCCCCC[C@H]21, C13H26NPS

Frequencies (harmonic, cm-1): 43, 63, 82, 91, 126, 151, 164, 196, 206, 215, 236, 250, 255, 271, 286, 296, 314, 320, 346, 357, 412, 427, 443, 466, 515, 543, 584, 626, 644, 693, 703, 708, 757, 799, 804, 823, 838, 855, 865, 893, 909, 914, 929, 938, 960, 968, 995, 1020, 1033, 1046, 1087, 1095, 1106, 1122, 1130, 1143, 1172, 1184, 1202, 1216, 1243, 1253, 1260, 1277, 1296, 1299, 1308, 1312, 1322, 1323, 1346, 1362, 1371, 1373, 1387, 1388, 1394, 1396, 1397, 1416, 1441, 1461, 1464, 1465, 1473, 1477, 1482, 1483, 1490, 1495, 1495, 1501, 1503, 1509, 2990, 3018, 3021, 3022, 3023, 3025, 3025, 3026, 3029, 3039, 3044, 3047, 3059, 3065, 3070, 3070, 3074, 3076, 3080, 3087, 3093, 3094, 3105, 3107, 3122, 3126
Zero-point energy: 991.9 kJ/mol
Entropy at 298.15 K (vibrations below 60 cm^-1 counted as 60): 550.2 J/(mol K)
Rotational constants (GHz): 0.629, 0.339, 0.277

## N#C[C@@](N)(CN)Cc1ccc([N+](=O)[O-])cc1, C10H12N4O2

Frequencies (harmonic, cm-1): 34, 46, 49, 70, 114, 137, 165, 168, 227, 232, 256, 301, 313, 350, 387, 413, 420, 421, 453, 502, 529, 577, 640, 651, 667, 698, 720, 776, 820, 846, 854, 872, 880, 890, 928, 960, 988, 999, 1016, 1036, 1058, 1103, 1124, 1134, 1183, 1201, 1229, 1239, 1278, 1291, 1338, 1347, 1362, 1378, 1386, 1423, 1450, 1481, 1500, 1536, 1586, 1643, 1651, 1655, 1664, 2269, 3012, 3053, 3102, 3111, 3194, 3195, 3235, 3237, 3495, 3517, 3586, 3609
Zero-point energy: 581.7 kJ/mol
Entropy at 298.15 K (vibrations below 60 cm^-1 counted as 60): 514.9 J/(mol K)
Rotational constants (GHz): 1.449, 0.240, 0.224

## COC#COCOC(=O)NS(=O)(=O)c1nnsn1, C6H6N4O6S2

Frequencies (harmonic, cm-1): 16, 48, 55, 62, 69, 80, 88, 107, 132, 153, 162, 175, 183, 272, 291, 315, 320, 332, 351, 387, 405, 452, 489, 516, 551, 580, 592, 610, 642, 719, 735, 754, 778, 810, 843, 884, 966, 990, 994, 1076, 1112, 1180, 1189, 1198, 1207, 1218, 1286, 1299, 1330, 1359, 1383, 1424, 1454, 1468, 1480, 1500, 1505, 1508, 1841, 2413, 3052, 3111, 3140, 3177, 3197, 3619
Zero-point energy: 392.6 kJ/mol
Entropy at 298.15 K (vibrations below 60 cm^-1 counted as 60): 581.0 J/(mol K)
Rotational constants (GHz): 0.502, 0.322, 0.233

## C[Si](C)(C)[C@@]12CCSCN[C@@H]1CC[C@@H](/N=C/c1cccnc1)C2, C18H29N3SSi

Frequencies (harmonic, cm-1): 20, 30, 35, 50, 86, 92, 106, 120, 134, 165, 171, 179, 190, 198, 204, 211, 225, 235, 246, 247, 255, 274, 282, 305, 316, 357, 367, 377, 391, 403, 425, 435, 492, 510, 528, 557, 575, 620, 635, 644, 671, 679, 691, 693, 694, 709, 721, 764, 768, 788, 816, 822, 833, 855, 857, 865, 871, 881, 906, 927, 942, 959, 970, 985, 991, 1004, 1014, 1022, 1032, 1043, 1056, 1059, 1086, 1100, 1113, 1126, 1133, 1163, 1182, 1201, 1214, 1220, 1243, 1257, 1267, 1274, 1279, 1279, 1284, 1291, 1296, 1313, 1327, 1330, 1342, 1355, 1357, 1368, 1382, 1388, 1392, 1411, 1422, 1452, 1454, 1461, 1461, 1466, 1472, 1473, 1479, 1482, 1484, 1488, 1500, 1506, 1517, 1519, 1618, 1640, 1697, 2966, 2992, 2994, 3006, 3008, 3016, 3023, 3024, 3024, 3026, 3031, 3046, 3066, 3068, 3076, 3082, 3088, 3099, 3101, 3104, 3107, 3115, 3127, 3155, 3161, 3176, 3199, 3212, 3534
Zero-point energy: 1170.9 kJ/mol
Entropy at 298.15 K (vibrations below 60 cm^-1 counted as 60): 678.4 J/(mol K)
Rotational constants (GHz): 0.401, 0.102, 0.093